Bond lengths and angles, calculated (isolated molecules, atoms numbered as in the SMILES, hydrogens last)

**CS/C=C/c1ccc(F)cc1**

| bond | length (Å) |
| --- | --- |
| C1-S2 | 1.802 |
| S2-C3 | 1.745 |
| C3=C4 | 1.340 |
| C4-C5 | 1.465 |
| C5:C6 | 1.398 |
| C6:C7 | 1.389 |
| C7:C8 | 1.381 |
| C8-F9 | 1.343 |
| C8:C10 | 1.384 |
| C10:C11 | 1.387 |
| C11:C5 | 1.400 |
| C1-H12 | 1.087 |
| C1-H13 | 1.087 |
| C1-H14 | 1.088 |
| C3-H15 | 1.085 |
| C4-H16 | 1.084 |
| C6-H17 | 1.082 |
| C7-H18 | 1.080 |
| C10-H19 | 1.080 |
| C11-H20 | 1.081 |

| angle | value (degrees) |
| --- | --- |
| C1-S2-C3 | 99.8 |
| S2-C3-C4 | 122.5 |
| C3-C4-C5 | 125.5 |
| C4-C5-C6 | 118.9 |
| C4-C5-C11 | 122.9 |
| C6-C5-C11 | 118.2 |
| C5-C6-C7 | 121.5 |
| C6-C7-C8 | 118.4 |
| C7-C8-F9 | 119.0 |
| C7-C8-C10 | 122.1 |
| F9-C8-C10 | 118.9 |
| C8-C10-C11 | 118.7 |
| C10-C11-C5 | 121.1 |

**CS/C=C\c1ccc(F)cc1**

| bond | length (Å) |
| --- | --- |
| C1-S2 | 1.801 |
| S2-C3 | 1.745 |
| C3=C4 | 1.344 |
| C4-C5 | 1.461 |
| C5:C6 | 1.400 |
| C6:C7 | 1.390 |
| C7:C8 | 1.382 |
| C8-F9 | 1.344 |
| C8:C10 | 1.383 |
| C10:C11 | 1.387 |
| C11:C5 | 1.402 |
| C1-H12 | 1.087 |
| C1-H13 | 1.087 |
| C1-H14 | 1.087 |
| C3-H15 | 1.083 |
| C4-H16 | 1.084 |
| C6-H17 | 1.079 |
| C7-H18 | 1.080 |
| C10-H19 | 1.080 |
| C11-H20 | 1.082 |

| angle | value (degrees) |
| --- | --- |
| C1-S2-C3 | 98.9 |
| S2-C3-C4 | 127.9 |
| C3-C4-C5 | 129.5 |
| C4-C5-C6 | 124.0 |
| C4-C5-C11 | 118.0 |
| C6-C5-C11 | 118.0 |
| C5-C6-C7 | 121.1 |
| C6-C7-C8 | 118.9 |
| C7-C8-F9 | 119.0 |
| C7-C8-C10 | 122.1 |
| F9-C8-C10 | 118.9 |
| C8-C10-C11 | 118.3 |
| C10-C11-C5 | 121.7 |

**CS/C=C\c1ccco1**

| bond | length (Å) |
| --- | --- |
| C1-S2 | 1.801 |
| S2-C3 | 1.740 |
| C3=C4 | 1.345 |
| C4-C5 | 1.439 |
| C5:C6 | 1.368 |
| C6:C7 | 1.428 |
| C7:C8 | 1.355 |
| C8:O9 | 1.356 |
| O9:C5 | 1.369 |
| C1-H10 | 1.087 |
| C1-H11 | 1.087 |
| C1-H12 | 1.087 |
| C3-H13 | 1.082 |
| C4-H14 | 1.081 |
| C6-H15 | 1.075 |
| C7-H16 | 1.075 |
| C8-H17 | 1.074 |

| angle | value (degrees) |
| --- | --- |
| C1-S2-C3 | 99.4 |
| S2-C3-C4 | 125.7 |
| C3-C4-C5 | 126.9 |
| C4-C5-C6 | 135.6 |
| C4-C5-O9 | 114.9 |
| C6-C5-O9 | 109.5 |
| C5-C6-C7 | 106.5 |
| C6-C7-C8 | 106.2 |
| C7-C8-O9 | 110.7 |
| C8-O9-C5 | 107.2 |

**C[Si](C)(C)/C=C\C(N)=O**

| bond | length (Å) |
| --- | --- |
| C1-Si2 | 1.864 |
| Si2-C3 | 1.864 |
| Si2-C4 | 1.875 |
| Si2-C5 | 1.890 |
| C5=C6 | 1.340 |
| C6-C7 | 1.485 |
| C7-N8 | 1.359 |
| C7=O9 | 1.220 |
| C1-H10 | 1.091 |
| C1-H11 | 1.092 |
| C1-H12 | 1.087 |
| C3-H13 | 1.092 |
| C3-H14 | 1.091 |
| C3-H15 | 1.087 |
| C4-H16 | 1.091 |
| C4-H17 | 1.092 |
| C4-H18 | 1.092 |
| C5-H19 | 1.088 |
| C6-H20 | 1.086 |
| N8-H21 | 1.003 |
| N8-H22 | 1.000 |

| angle | value (degrees) |
| --- | --- |
| C1-Si2-C3 | 113.0 |
| C1-Si2-C4 | 107.7 |
| C1-Si2-C5 | 112.3 |
| C3-Si2-C4 | 107.8 |
| C3-Si2-C5 | 112.0 |
| C4-Si2-C5 | 103.3 |
| Si2-C5-C6 | 130.2 |
| C5-C6-C7 | 122.3 |
| C6-C7-N8 | 114.9 |
| C6-C7-O9 | 123.0 |
| N8-C7-O9 | 122.1 |